**Bonds broken and formed, calculated (gas phase, 298.15 K, bond dissociation enthalpies in kJ/mol, machine-learned potential, ±2 kJ/mol)**

C=C(Oc1ccccc1)C1CC1 + ClCl → C=C(Oc1ccccc1Cl)C1CC1 + Cl: ΔH -113.9 kJ/mol
  broken: C-H in C=C(Oc1ccccc1)C1CC1 479.8, Cl-Cl in ClCl 242.0
  formed: C-Cl in C=C(Oc1ccccc1Cl)C1CC1 404.6, H-Cl in Cl 431.1

C=C(c1ccc(Cl)cc1)C1CC1 + OO → OC1CC1 + C=C(O)c1ccc(Cl)cc1: ΔH -225.5 kJ/mol
  broken: C-C in C=C(c1ccc(Cl)cc1)C1CC1 425.9, O-O in OO 209.5
  formed: C-O in OC1CC1 429.6, C-O in C=C(O)c1ccc(Cl)cc1 431.3